Bonds broken and formed (computed, isolated molecules, 298.15 K, bond dissociation enthalpies in kJ/mol, ±3 kJ/mol)

CN(C)C(CCl)C1(Cl)SCCCC1[N+](=O)[O-] + [H][H] (hydrogen) → CN(C)CCCl + O=[N+]([O-])C1CCCSC1Cl: ΔH -41.9 kJ/mol
  broken: C-C in CN(C)C(CCl)C1(Cl)SCCCC1[N+](=O)[O-] 278.8, H-H in [H][H] (hydrogen) 435.4
  formed: C-H in CN(C)CCCl 369.4, C-H in O=[N+]([O-])C1CCCSC1Cl 386.7